Geometry (calculated, isolated molecules, Å, at the energy minimum)

19
C9H7NO2
C -0.215 -0.853 -1.008
C 1.803 0.754 2.501
O 0.724 0.844 0.416
H 2.013 1.816 2.401
C -2.038 -0.406 -2.313
H -2.737 -0.774 -3.051
H 1.645 0.491 3.540
C -0.253 0.437 -0.472
C -2.145 0.893 -1.827
O -0.373 -0.204 2.089
C 0.795 -1.774 -0.580
C 1.652 -2.529 -0.191
N -1.101 -1.268 -1.922
H 2.656 0.206 2.103
C -1.227 1.325 -0.881
H -2.929 1.545 -2.182
H -1.255 2.321 -0.465
C 0.591 0.391 1.705
H 2.394 -3.213 0.137
SMILES: C#Cc1ncccc1OC(C)=O